## Bond strengths, calculated (isolated molecules, 298.15 K, some bonds left out, ±0.02 eV)

### OCCc1ccc[nH]1

{"bond": "C-O", "radicals_formed": "[OH] + [CH2]Cc1ccc[nH]1", "bond_dissociation_enthalpy_ev": 4.174}
{"bond": "C-C", "radicals_formed": "[CH2]O + [CH2]c1ccc[nH]1", "bond_dissociation_enthalpy_ev": 3.207}
{"bond": "C-C", "radicals_formed": "[CH2]CO + [c]1ccc[nH]1", "bond_dissociation_enthalpy_ev": 4.890}
{"bond": "O-H", "radicals_formed": "[O]CCc1ccc[nH]1 + [H]", "bond_dissociation_enthalpy_ev": 4.568}
{"bond": "C-H", "radicals_formed": "O[CH]Cc1ccc[nH]1 + [H]", "bond_dissociation_enthalpy_ev": 4.121}
{"bond": "C-H", "radicals_formed": "OC[CH]c1ccc[nH]1 + [H]", "bond_dissociation_enthalpy_ev": 3.705}
{"bond": "C-H", "radicals_formed": "OCCc1[c]cc[nH]1 + [H]", "bond_dissociation_enthalpy_ev": 5.164}
{"bond": "C-H", "radicals_formed": "OCCc1c[c]c[nH]1 + [H]", "bond_dissociation_enthalpy_ev": 5.167}
{"bond": "C-H", "radicals_formed": "OCCc1cc[c][nH]1 + [H]", "bond_dissociation_enthalpy_ev": 5.179}
{"bond": "N-H", "radicals_formed": "OCCC1=CC=C[N]1 + [H]", "bond_dissociation_enthalpy_ev": 4.057}

### O=CN1CCC(S)C1

{"bond": "C-N", "radicals_formed": "[CH]=O + SC1CC[N]C1", "bond_dissociation_enthalpy_ev": 3.980}
{"bond": "C-S", "radicals_formed": "O=CN1C[CH]CC1 + [SH]", "bond_dissociation_enthalpy_ev": 3.168}
{"bond": "C-H", "radicals_formed": "O=[C]N1CCC(S)C1 + [H]", "bond_dissociation_enthalpy_ev": 4.077}
{"bond": "C-H", "radicals_formed": "O=CN1[CH]CC(S)C1 + [H]", "bond_dissociation_enthalpy_ev": 3.969}
{"bond": "C-H", "radicals_formed": "O=CN1C[CH]C(S)C1 + [H]", "bond_dissociation_enthalpy_ev": 4.277}
{"bond": "C-H", "radicals_formed": "O=CN1CC[C](S)C1 + [H]", "bond_dissociation_enthalpy_ev": 4.060}
{"bond": "S-H", "radicals_formed": "O=CN1CCC([S])C1 + [H]", "bond_dissociation_enthalpy_ev": 3.808}
{"bond": "C-H", "radicals_formed": "O=CN1[CH]C(S)CC1 + [H]", "bond_dissociation_enthalpy_ev": 3.902}

### O=C1CCCCN1CO

{"bond": "C-N", "radicals_formed": "O=C1CCCC[N]1 + [CH2]O", "bond_dissociation_enthalpy_ev": 4.135}
{"bond": "C-O", "radicals_formed": "[CH2]N1CCCCC1=O + [OH]", "bond_dissociation_enthalpy_ev": 4.030}
{"bond": "C-H", "radicals_formed": "O=C1[CH]CCCN1CO + [H]", "bond_dissociation_enthalpy_ev": 4.055}
{"bond": "C-H", "radicals_formed": "O=C1C[CH]CCN1CO + [H]", "bond_dissociation_enthalpy_ev": 4.300}
{"bond": "C-H", "radicals_formed": "O=C1CC[CH]CN1CO + [H]", "bond_dissociation_enthalpy_ev": 4.316}
{"bond": "C-H", "radicals_formed": "O=C1CCC[CH]N1CO + [H]", "bond_dissociation_enthalpy_ev": 3.964}
{"bond": "C-H", "radicals_formed": "O=C1CCCCN1[CH]O + [H]", "bond_dissociation_enthalpy_ev": 4.001}
{"bond": "O-H", "radicals_formed": "[O]CN1CCCCC1=O + [H]", "bond_dissociation_enthalpy_ev": 4.651}

### CCC1CCCC(C)C1

{"bond": "C-C", "radicals_formed": "[CH3] + [CH2]C1CCCC(C)C1", "bond_dissociation_enthalpy_ev": 3.876}
{"bond": "C-C", "radicals_formed": "[CH2]C + CC1C[CH]CCC1", "bond_dissociation_enthalpy_ev": 3.801}
{"bond": "C-C", "radicals_formed": "CCC1C[CH]CCC1 + [CH3]", "bond_dissociation_enthalpy_ev": 3.867}
{"bond": "C-H", "radicals_formed": "[CH2]CC1CCCC(C)C1 + [H]", "bond_dissociation_enthalpy_ev": 4.372}
{"bond": "C-H", "radicals_formed": "C[CH]C1CCCC(C)C1 + [H]", "bond_dissociation_enthalpy_ev": 4.276}
{"bond": "C-H", "radicals_formed": "CC[C]1CCCC(C)C1 + [H]", "bond_dissociation_enthalpy_ev": 4.218}
{"bond": "C-H", "radicals_formed": "CCC1[CH]CCC(C)C1 + [H]", "bond_dissociation_enthalpy_ev": 4.295}
{"bond": "C-H", "radicals_formed": "CCC1C[CH]CC(C)C1 + [H]", "bond_dissociation_enthalpy_ev": 4.284}
{"bond": "C-H", "radicals_formed": "CCC1CC[CH]C(C)C1 + [H]", "bond_dissociation_enthalpy_ev": 4.305}
{"bond": "C-H", "radicals_formed": "CCC1CCC[C](C)C1 + [H]", "bond_dissociation_enthalpy_ev": 4.212}
{"bond": "C-H", "radicals_formed": "[CH2]C1CCCC(CC)C1 + [H]", "bond_dissociation_enthalpy_ev": 4.409}
{"bond": "C-H", "radicals_formed": "CCC1[CH]C(C)CCC1 + [H]", "bond_dissociation_enthalpy_ev": 4.302}

### BCCCl

{"bond": "C-B", "radicals_formed": "[BH2] + [CH2]CCl", "bond_dissociation_enthalpy_ev": 4.463}
{"bond": "C-C", "radicals_formed": "B[CH2] + [CH2]Cl", "bond_dissociation_enthalpy_ev": 3.465}
{"bond": "C-Cl", "radicals_formed": "BC[CH2] + [Cl]", "bond_dissociation_enthalpy_ev": 3.651}
{"bond": "B-H", "radicals_formed": "[BH]CCCl + [H]", "bond_dissociation_enthalpy_ev": 4.518}
{"bond": "C-H", "radicals_formed": "B[CH]CCl + [H]", "bond_dissociation_enthalpy_ev": 3.948}
{"bond": "C-H", "radicals_formed": "BC[CH]Cl + [H]", "bond_dissociation_enthalpy_ev": 4.030}

### Cc1nnsc1C=NO

{"bond": "C-C", "radicals_formed": "[CH3] + ON=Cc1[c]nns1", "bond_dissociation_enthalpy_ev": 4.729}
{"bond": "C-C", "radicals_formed": "Cc1[c]snn1 + [CH]=NO", "bond_dissociation_enthalpy_ev": 5.106}
{"bond": "N-O", "radicals_formed": "Cc1nnsc1C=[N] + [OH]", "bond_dissociation_enthalpy_ev": 2.839}
{"bond": "C-H", "radicals_formed": "[CH2]c1nnsc1C=NO + [H]", "bond_dissociation_enthalpy_ev": 3.917}
{"bond": "O-H", "radicals_formed": "Cc1nnsc1C=N[O] + [H]", "bond_dissociation_enthalpy_ev": 3.675}

### N#CCC=N

{"bond": "C-C", "radicals_formed": "[C]#N + [CH2]C=N", "bond_dissociation_enthalpy_ev": 4.699}
{"bond": "C-C", "radicals_formed": "[CH2]C#N + [CH]=N", "bond_dissociation_enthalpy_ev": 3.493}
{"bond": "C-H", "radicals_formed": "N#C[CH]C=N + [H]", "bond_dissociation_enthalpy_ev": 3.701}
{"bond": "C-H", "radicals_formed": "N#CC[C]=N + [H]", "bond_dissociation_enthalpy_ev": 4.236}
{"bond": "N-H", "radicals_formed": "[N]=CCC#N + [H]", "bond_dissociation_enthalpy_ev": 3.980}